Enthalpies of homolysis, computed (gas phase, 298.15 K, some bonds left out, from a machine-learned potential, ±0.02 eV)

**CC(=O)OC(=O)CO**

bond: radicals formed | enthalpy of homolysis (eV)
- C-H: CC(=O)OC(=O)[CH]O + [H] (hydrogen atom) | 3.609
- C-C: CC(=O)O[C]=O + [CH2]O | 3.754
- C-O: [CH2]C(=O)OC(C)=O + [OH] (hydroxyl radical) | 3.887
- C-O: CC([O])=O + O=[C]CO | 3.920
- C-C: [CH3] (methyl radical) + O=[C]OC(=O)CO | 3.981
- C-O: C[C]=O (acetyl radical) + [O]C(=O)CO | 4.006
- C-H: [CH2]C(=O)OC(=O)CO + [H] (hydrogen atom) | 4.254
- O-H: CC(=O)OC(=O)C[O] + [H] (hydrogen atom) | 4.652

**CCC(C)C(F)F**

- C-C: [CH2]C (ethyl radical) + C[CH]C(F)F | 3.851
- C-C: [CH3] (methyl radical) + [CH2]C(C)C(F)F | 3.872
- C-C: CC[CH]C(F)F + [CH3] (methyl radical) | 3.910
- C-C: C[CH]CC + F[CH]F | 4.085
- C-H: CC[C](C)C(F)F + [H] (hydrogen atom) | 4.256
- C-H: C[CH]C(C)C(F)F + [H] (hydrogen atom) | 4.302
- C-H: CCC(C)[C](F)F + [H] (hydrogen atom) | 4.376
- C-H: [CH2]CC(C)C(F)F + [H] (hydrogen atom) | 4.383
- C-H: [CH2]C(CC)C(F)F + [H] (hydrogen atom) | 4.418
- C-F: CCC(C)[CH]F + [F] (fluorine atom) | 5.279

**CC#CCCC#N**

- C-C: [CH2]C#CC + [CH2]C#N | 3.097
- C-H: CC#C[CH]CC#N + [H] (hydrogen atom) | 3.899
- C-H: [CH2]C#CCCC#N + [H] (hydrogen atom) | 3.964
- C-H: CC#CC[CH]C#N + [H] (hydrogen atom) | 4.079
- C-C: [CH2]CC#CC + [C]#N | 5.262
- C-C: [C]#CC + [CH2]CC#N | 5.418
- C-C: [CH3] (methyl radical) + [C]#CCCC#N | 5.475

**NC(=O)Oc1cnsc1**

- C-O: N[C]=O + [O]c1cnsc1 | 3.228
- C-O: NC([O])=O + [c]1cnsc1 | 4.393
- C-N: [NH2] (amino radical) + O=[C]Oc1cnsc1 | 4.564
- C-H: NC(=O)Oc1[c]nsc1 + [H] (hydrogen atom) | 4.842
- N-H: [NH]C(=O)Oc1cnsc1 + [H] (hydrogen atom) | 4.932
- C-H: NC(=O)Oc1[c]snc1 + [H] (hydrogen atom) | 5.095

**N#Cc1ncc[nH]1**

- N-H: N#CC1=NC=C[N]1 + [H] (hydrogen atom) | 4.201
- C-H: N#Cc1n[c]c[nH]1 + [H] (hydrogen atom) | 5.129
- C-H: N#Cc1nc[c][nH]1 + [H] (hydrogen atom) | 5.242
- C-C: [C]#N + [c]1ncc[nH]1 | 5.848

**COc1cocc1N**

- C-O: [CH3] (methyl radical) + Nc1cocc1[O] | 2.455
- N-H: COc1cocc1[NH] + [H] (hydrogen atom) | 3.746
- C-H: [CH2]Oc1cocc1N + [H] (hydrogen atom) | 4.261
- C-O: C[O] (methoxy radical) + Nc1[c]coc1 | 4.570
- C-N: COc1[c]coc1 + [NH2] (amino radical) | 4.691
- C-H: COc1[c]occ1N + [H] (hydrogen atom) | 5.214
- C-H: COc1co[c]c1N + [H] (hydrogen atom) | 5.217

**CC(CS)N[N+](=O)[O-]**

- N-N: CC([NH])CS + O=[N+][O-] | 2.217
- C-S: [CH2]C(C)N[N+](=O)[O-] + [SH] (sulfanyl radical) | 3.302
- C-C: C[CH]N[N+](=O)[O-] + [CH2]S | 3.415
- C-C: [CH3] (methyl radical) + O=[N+]([O-])N[CH]CS | 3.674
- S-H: CC(C[S])N[N+](=O)[O-] + [H] (hydrogen atom) | 3.770
- C-N: C[CH]CS + [NH][N+](=O)[O-] | 3.935
- C-H: CC([CH]S)N[N+](=O)[O-] + [H] (hydrogen atom) | 4.136
- C-H: C[C](CS)N[N+](=O)[O-] + [H] (hydrogen atom) | 4.146
- N-H: CC(CS)[N][N+](=O)[O-] + [H] (hydrogen atom) | 4.400
- C-H: [CH2]C(CS)N[N+](=O)[O-] + [H] (hydrogen atom) | 4.463

**CCOC1CC1SC**

- C-S: CCOC1CC1[S] + [CH3] (methyl radical) | 3.011
- C-S: CCOC1[CH]C1 + C[S] | 3.595
- C-C: [CH3] (methyl radical) + [CH2]OC1CC1SC | 3.830
- C-H: [CH2]SC1CC1OCC + [H] (hydrogen atom) | 4.092
- C-O: CC[O] + CSC1[CH]C1 | 4.107
- C-H: C[CH]OC1CC1SC + [H] (hydrogen atom) | 4.148
- C-H: CCOC1C[C]1SC + [H] (hydrogen atom) | 4.341
- C-H: [CH2]COC1CC1SC + [H] (hydrogen atom) | 4.449
- C-H: CCO[C]1CC1SC + [H] (hydrogen atom) | 4.479
- C-H: CCOC1[CH]C1SC + [H] (hydrogen atom) | 4.730